## Proton affinities, computed (isolated molecules, 298.15 K, from a machine-learned potential, ±2 kJ/mol)

### C=CC(OC=N)C(=C)C

| ion formed | atom | proton affinity (kJ/mol) |
| --- | --- | --- |
| C=CC(OC=[NH2+])C(=C)C | N | 940 |
| C=CC([OH+]C=N)C(=C)C | O | 791 |

### C=CC(OC=N)C(=O)O

| ion formed | atom | proton affinity (kJ/mol) |
| --- | --- | --- |
| C=CC(OC=[NH2+])C(=O)O | N | 926 |
| C=CC([OH+]C=N)C(=O)O | O | 765 |

### C=CC(OC=N)C(C)=O

| ion formed | atom | proton affinity (kJ/mol) |
| --- | --- | --- |
| C=CC(OC=[NH2+])C(C)=O | N | 934 |
| C=CC([OH+]C=N)C(C)=O | O | 793 |